**Deprotonation enthalpies of Nc1ccc(CC(=O)NO)cc1, computed (gas phase, 298.15 K, machine-learned potential, ±0.5 kcal/mol)**

ion formed: atom; deprotonation enthalpy (kcal/mol)
Nc1ccc(CC(=O)[N-]O)cc1: N; 342.6
Nc1ccc(CC(=O)N[O-])cc1: O; 352.0
Nc1ccc([CH-]C(=O)NO)cc1: C; 352.4
[NH-]c1ccc(CC(=O)NO)cc1: N; 356.9